Relaxed molecules, computed positions (Å). Atoms in the order of the SMILES, hydrogens last

atom,x (Å),y (Å),z (Å)
N1,0.06,0.22,-2.10
C2,-0.26,0.53,-0.71
C3,0.34,1.87,-0.33
C4,-0.07,2.26,1.09
C5,0.10,1.12,2.04
C6,0.30,-0.14,1.64
C7,0.32,-0.56,0.20
C8,-0.44,-1.85,0.03
C9,0.03,-2.92,-0.85
O10,0.19,-3.02,0.57
H11,-0.39,-0.63,-2.39
H12,-0.29,0.96,-2.70
H13,-1.34,0.57,-0.52
H14,1.42,1.80,-0.40
H15,0.01,2.63,-1.04
H16,0.51,3.12,1.43
H17,-1.12,2.59,1.10
H18,0.07,1.34,3.10
H19,0.44,-0.93,2.37
H20,1.35,-0.75,-0.12
H21,-1.50,-1.80,0.25
H22,0.95,-2.78,-1.40
H23,-0.68,-3.62,-1.27

SMILES: N[C@@H]1CCC=C[C@H]1[C@H]1CO1

atom,x (Å),y (Å),z (Å)
C1,-0.20,1.36,-2.66
C2,-1.05,0.34,-2.62
C3,-0.82,-0.90,-1.81
O4,-1.87,-1.13,-0.89
C5,-1.88,-0.23,0.22
C6,-0.68,-0.36,1.09
C7,0.21,0.65,1.21
N8,1.40,0.64,1.89
C9,1.68,-0.51,2.71
C10,1.80,1.90,2.49
C11,-0.79,-2.14,-2.68
F12,-0.41,-3.21,-1.94
F13,0.12,-1.99,-3.67
H14,0.73,1.33,-2.10
H15,-0.40,2.24,-3.25
H16,-1.99,0.38,-3.17
H17,0.15,-0.83,-1.30
H18,-1.98,0.80,-0.13
H19,-2.79,-0.50,0.76
H20,-0.52,-1.31,1.59
H21,0.01,1.58,0.69
H22,0.97,-0.62,3.54
H23,2.69,-0.42,3.12
H24,1.64,-1.42,2.11
H25,1.60,2.71,1.79
H26,2.87,1.89,2.70
H27,1.27,2.11,3.42
H28,-1.76,-2.36,-3.12

SMILES: C=C[C@@H](OC/C=C/N(C)C)C(F)F

atom,x (Å),y (Å),z (Å)
C1,2.32,-1.07,-1.42
C2,1.43,0.05,-1.92
C3,0.69,0.78,-0.82
C4,-0.15,1.93,-1.31
O5,-0.17,-0.21,-0.19
C6,-0.50,0.01,1.08
O7,-0.14,0.96,1.73
C8,-1.36,-1.10,1.62
C9,-2.27,-0.60,2.72
F10,-2.90,-1.65,3.29
F11,-3.23,0.20,2.18
H12,3.06,-0.68,-0.71
H13,2.86,-1.54,-2.24
H14,1.74,-1.83,-0.91
H15,0.69,-0.34,-2.63
H16,2.02,0.79,-2.46
H17,1.39,1.12,-0.06
H18,-0.68,2.40,-0.49
H19,-0.88,1.57,-2.05
H20,0.48,2.67,-1.79
H21,-0.70,-1.86,2.04
H22,-1.96,-1.55,0.84
H23,-1.75,-0.04,3.49

SMILES: CC[C@@H](C)OC(=O)CC(F)F

atom,x (Å),y (Å),z (Å)
C1,2.77,0.70,-1.14
C2,2.27,-0.37,-0.91
C3,1.65,-1.66,-0.59
C4,0.82,-1.60,0.67
C5,-0.37,-2.48,0.84
C6,-0.58,-1.00,0.66
C7,-1.15,-0.52,-0.61
C8,-1.71,0.67,-0.84
S9,-1.84,1.97,0.33
C10,-0.19,2.59,0.44
O11,-2.18,1.44,1.62
O12,-2.66,2.98,-0.26
H13,3.23,1.63,-1.35
H14,2.43,-2.42,-0.47
H15,1.04,-1.98,-1.44
H16,1.39,-1.37,1.56
H17,-0.57,-2.90,1.81
H18,-0.64,-3.12,0.00
H19,-0.85,-0.44,1.54
H20,-1.11,-1.20,-1.45
H21,-2.11,0.94,-1.81
H22,-0.21,3.39,1.17
H23,0.47,1.78,0.75
H24,0.10,2.97,-0.54

SMILES: C#CC[C@@H]1C[C@@H]1/C=C\S(C)(=O)=O

atom,x (Å),y (Å),z (Å)
F1,0.20,-3.58,2.22
C2,-1.16,-3.41,2.42
C3,-1.80,-2.89,1.16
N4,-1.36,-1.54,0.91
C5,-0.58,-1.35,-0.07
C6,-0.03,-0.03,-0.40
C7,0.84,0.09,-1.49
C8,1.38,1.33,-1.82
C9,1.06,2.44,-1.06
C10,1.62,3.78,-1.44
F11,0.92,4.34,-2.43
F12,1.62,4.64,-0.42
F13,2.88,3.68,-1.88
C14,0.20,2.33,0.03
C15,-0.34,1.10,0.36
H16,-1.57,-4.39,2.69
H17,-1.29,-2.71,3.24
H18,-2.88,-2.89,1.30
H19,-1.55,-3.57,0.33
H20,-0.27,-2.18,-0.72
H21,1.08,-0.78,-2.08
H22,2.06,1.42,-2.66
H23,-0.04,3.20,0.62
H24,-1.01,0.98,1.20

SMILES: FCC/N=C/c1ccc(C(F)(F)F)cc1

atom,x (Å),y (Å),z (Å)
C1,0.28,-0.36,-2.22
C2,-0.61,-0.05,-1.03
C3,-1.12,-1.35,-0.40
C4,-2.05,-1.16,0.76
O5,-2.65,-0.14,0.99
C6,0.09,0.86,-0.02
S7,1.42,0.04,0.89
C8,1.94,1.50,1.79
O9,0.77,-0.85,1.88
H10,0.61,0.56,-2.71
H11,1.18,-0.90,-1.91
H12,-0.24,-0.97,-2.95
H13,-1.48,0.51,-1.37
H14,-1.69,-1.91,-1.16
H15,-0.30,-1.99,-0.09
H16,-2.19,-2.04,1.42
H17,-0.61,1.22,0.74
H18,0.54,1.71,-0.54
H19,2.36,2.23,1.10
H20,2.70,1.17,2.49
H21,1.09,1.91,2.33

SMILES: C[C@@H](CC=O)C[S@@](C)=O

atom,x (Å),y (Å),z (Å)
C1,1.59,2.64,-2.42
C2,0.43,2.96,-1.86
C3,-0.62,1.96,-1.45
O4,-0.16,0.65,-1.74
C5,-1.09,-0.32,-1.60
O6,-2.26,-0.10,-1.40
C7,-0.46,-1.68,-1.64
C8,0.07,-1.99,-0.26
C9,-0.78,-2.52,0.71
C10,-0.34,-2.74,2.01
C11,0.97,-2.41,2.33
Cl12,1.53,-2.66,3.95
C13,1.84,-1.89,1.38
C14,1.38,-1.68,0.09
C15,-0.93,2.15,0.03
O16,-1.50,3.12,0.44
O17,-0.47,1.15,0.77
C18,-0.75,1.26,2.17
H19,1.86,1.62,-2.63
H20,2.30,3.42,-2.69
H21,0.16,3.98,-1.65
H22,-1.55,2.16,-1.98
H23,0.35,-1.69,-2.37
H24,-1.22,-2.40,-1.94
H25,-1.81,-2.76,0.45
H26,-0.99,-3.15,2.76
H27,2.86,-1.64,1.66
H28,2.04,-1.26,-0.65
H29,-0.35,0.35,2.62
H30,-1.83,1.33,2.33
H31,-0.27,2.14,2.59

SMILES: C=C[C@@H](OC(=O)Cc1ccc(Cl)cc1)C(=O)OC

atom,x (Å),y (Å),z (Å)
C1,3.90,1.28,-0.99
C2,2.84,0.72,-0.86
C3,1.54,0.07,-0.69
C4,1.29,-0.28,0.78
C5,-0.07,-0.94,0.96
C6,-1.20,-0.07,0.42
C7,-2.56,-0.73,0.59
O8,-2.88,-1.03,1.94
C9,-0.95,0.27,-1.04
C10,0.41,0.94,-1.24
H11,4.84,1.76,-1.11
H12,1.55,-0.87,-1.26
H13,2.08,-0.92,1.15
H14,1.33,0.65,1.37
H15,-0.08,-1.90,0.42
H16,-0.25,-1.18,2.01
H17,-1.21,0.87,0.99
H18,-2.56,-1.69,0.07
H19,-3.33,-0.11,0.13
H20,-2.96,-0.20,2.41
H21,-1.74,0.92,-1.42
H22,-0.99,-0.65,-1.63
H23,0.59,1.16,-2.29
H24,0.43,1.90,-0.71

SMILES: C#C[C@H]1CC[C@H](CO)CC1